Computed conformers of C[C@@H]1[C@@H](CC(=O)c2cncs2)[C@H]1OC(=O)[C@H]1CCCN1 (gas phase, atoms numbered as in the SMILES, hydrogens last, ±0.1 kcal/mol)

conformer	shape	relative energy (kcal/mol)
1	C2-C3-C4-C5 143°; C3-C4-C5-O6 29°; C4-C5-C7-C8 3°; C3-C12-O13-C14 148°; C12-O13-C14-O15 1°	0.00
2	C2-C3-C4-C5 144°; C3-C4-C5-O6 30°; C4-C5-C7-C8 3°; C3-C12-O13-C14 150°; C12-O13-C14-O15 2°	0.00
3	C2-C3-C4-C5 -84°; C3-C4-C5-O6 -2°; C4-C5-C7-C8 0°; C3-C12-O13-C14 -84°; C12-O13-C14-O15 1°	0.31
4	C2-C3-C4-C5 -81°; C3-C4-C5-O6 -2°; C4-C5-C7-C8 0°; C3-C12-O13-C14 152°; C12-O13-C14-O15 4°; hydrogen bond N20-H···O15 2.20 Å	0.41